## Geometry, computed (gas phase, Å, at the energy minimum)

### C#CCCC(=O)[C@@H](O)Oc1ccccc1, C12H12O3

27
C12H12O3
H -0.22 2.89 0.51
C -1.23 -3.18 -0.21
C -0.50 -2.12 0.34
C 0.93 0.19 1.05
H 0.48 2.97 -1.87
O -0.48 0.22 1.01
C 2.17 1.76 -1.63
C -1.11 -0.89 0.49
H 0.51 -2.28 0.67
H -3.12 -3.82 -1.01
O 1.44 -0.58 2.08
O 1.97 1.97 2.21
C -2.44 -0.70 0.12
C 3.30 1.43 -1.91
C -2.56 -3.00 -0.59
H 4.28 1.13 -2.18
H 1.75 0.05 2.75
H 0.14 1.33 -1.34
C 1.32 1.66 1.23
H -0.76 -4.14 -0.33
H -4.19 -1.61 -0.71
H 1.31 -0.20 0.10
C 0.83 2.17 -1.21
C -3.16 -1.76 -0.42
H 1.41 3.57 0.35
C 0.81 2.67 0.23
H -2.89 0.27 0.25

Rotational constants (GHz): 0.998, 0.358, 0.332

### COS(=O)(=O)OCOC(F)(F)F, C3H5F3O5S

17
C3H5F3O5S
F 0.58 -1.44 1.33
O -1.61 0.83 -0.20
S -0.78 0.88 -1.52
H -3.08 -0.56 -0.69
O 0.48 -0.01 -1.14
C 1.81 -0.93 1.42
F 2.65 -1.88 1.75
O 2.23 -0.39 0.26
C -2.32 -0.41 0.07
O -0.36 2.22 -1.65
O -1.44 0.16 -2.54
H 0.92 1.19 0.50
H -1.62 -1.24 0.07
H 2.08 1.26 -0.87
H -2.75 -0.28 1.05
F 1.78 -0.03 2.41
C 1.43 0.62 -0.27

Rotational constants (GHz): 1.707, 0.490, 0.447

### C=C[C@@]12CCCCC[C@]13CCCCC[C@H]3CCC2, C18H30

48
C18H30
H -2.99 -1.37 -0.60
C -1.00 -0.63 -0.72
C 0.99 -0.76 0.94
H -0.40 -0.38 -3.70
C 2.57 2.14 0.87
C -0.46 -1.94 -1.28
H -1.15 -0.81 2.81
C 0.97 1.02 -0.90
H -3.11 -2.01 1.75
H -0.45 2.75 2.45
H -2.33 -0.20 -2.37
H 1.76 -1.17 0.29
H 1.67 3.67 2.07
C -0.33 0.41 -2.95
H 1.53 -0.14 1.65
H 3.42 2.81 0.77
H -2.71 -0.03 0.46
C -2.26 -0.95 0.10
H 0.52 -2.27 -0.96
H 1.42 -0.63 -2.22
H -1.18 -2.53 3.05
H -1.99 -2.96 0.80
C 0.36 -1.93 1.71
C 0.09 0.18 0.10
C 1.04 0.39 -2.29
H -1.76 1.21 -1.53
C 2.40 1.37 -0.45
C -1.12 -2.72 -2.14
H 0.35 -2.82 1.09
H 0.69 1.47 2.71
C 0.25 2.09 1.93
H -2.10 -2.47 -2.52
C -1.04 -1.76 2.29
H -1.33 0.73 1.65
C -0.61 1.22 1.01
H 1.76 0.94 -2.90
C -2.14 -1.97 1.24
H -0.47 1.36 -3.48
H -0.68 -3.65 -2.49
H 0.45 1.97 -1.03
H 2.83 1.45 1.68
H 0.96 3.53 0.48
H 3.02 0.48 -0.44
H -1.19 1.89 0.36
H 2.80 2.00 -1.25
C -1.44 0.24 -1.91
C 1.35 2.94 1.31
H 1.05 -2.16 2.53

Rotational constants (GHz): 0.594, 0.421, 0.319

### CCCNS(=O)(=O)COC(C)=O, C6H13NO4S

25
C6H13NO4S
H 0.18 -0.74 0.64
H 0.72 -3.05 -2.73
C -0.47 1.92 1.95
C 0.96 -0.66 -1.30
H 0.01 1.98 -0.61
H 1.74 -4.03 -1.68
H 0.51 -0.54 -2.28
H -1.84 2.00 3.55
N -0.13 -0.79 -0.33
O -1.86 -0.01 -1.88
C 1.09 -3.16 -1.71
H -1.05 3.53 3.22
H 2.69 -1.73 -1.92
O -1.29 2.35 0.98
H -0.14 2.22 4.02
C 1.83 -1.90 -1.27
S -1.47 0.10 -0.52
H 1.57 0.23 -1.08
H 2.24 -2.04 -0.26
C -1.04 1.85 -0.32
C -0.89 2.46 3.28
O 0.47 1.19 1.74
O -2.34 -0.23 0.56
H 0.23 -3.34 -1.07
H -1.69 2.39 -0.99

Rotational constants (GHz): 1.381, 0.512, 0.431